Isomers (computed, gas phase, 298.15 K):

**C13H21FN4O2S (±1.3 kJ/mol)**

isomer	relative enthalpy (kJ/mol)
O/N=C/O[C@H]1SCC[C@@]1(F)/C=N/[C@H]1CN[C@@H]2CCN[C@@H]2C1	0.0
O/N=C/O[C@H]1SCC[C@]1(F)/C=N/[C@@H]1CN[C@H]2CCN[C@@H]2C1	4.6
O/N=C/O[C@H]1SCC[C@]1(F)/C=N\[C@@H]1CN[C@H]2CCN[C@H]2C1	10.4
O/N=C/O[C@H]1SCC[C@@]1(F)/C=N/[C@H]1CN[C@H]2CCN[C@@H]2C1	28.5

**C4H9N3O2 (±1.7 kJ/mol)**

isomer	relative enthalpy (kJ/mol)
CC(=O)NCN(C)N=O	0.0
[N-]=[N+]=NC[C@H](O)CCO	37.9
C/N=C(\CN)C[N+](=O)[O-]	167.0
NCC/C=N/C[N+](=O)[O-]	169.4
NCC/N=C/C[N+](=O)[O-]	172.1

**C13H22N2O2 (±1.1 kJ/mol)**

isomer	relative enthalpy (kJ/mol)
O=C(N[C@H]1CCNC1)[C@@H]1CCO[C@@H]2CCC[C@H]21	0.0
O=C(N[C@H]1CCNC1)[C@@H]1CCO[C@H]2CCC[C@@H]12	1.8
O=C(N[C@H]1CCNC1)[C@@H]1CCO[C@H]2CCC[C@H]12	4.2
O=C(N[C@H]1CCNC1)[C@H]1CCO[C@@H]2CCC[C@H]21	5.9

**C6H9NO3 (±0.8 kJ/mol)**

isomer	relative enthalpy (kJ/mol)
CC(=O)[C@H]1C[C@@H](N)C(=O)O1	0.0
CC(=O)[C@H]1C[C@H](N)C(=O)O1	2.7

**C15H19FO2 (±3 kJ/mol)**

isomer	relative enthalpy (kJ/mol)
C=C[C@H](OC(=O)Cc1ccc(F)cc1)C(C)(C)C	0.0
C=C[C@H](OC(=O)CC(C)(C)C)c1ccc(F)cc1	0.7

**C12H17ClO (±3 kJ/mol)**

isomer	relative enthalpy (kJ/mol)
CC(C)(C)C[C@H](O)c1ccc(Cl)cc1	0.0
OCCCC[C@H](Cl)Cc1ccccc1	12.4
CC[C@H](Cl)CCc1ccc(OC)cc1	27.2
CCCC[C@H](Cl)c1ccc(OC)cc1	38.2

**C15H15N3O4S (±1.4 kJ/mol)**

isomer	relative enthalpy (kJ/mol)
CC(=O)NC(=O)[C@H]1C[C@H]1/N=C/c1ccc(C#N)cc1S(C)(=O)=O	0.0
CC(=O)NC(=O)[C@H]1C[C@@H]1/N=C/c1ccc(C#N)cc1S(C)(=O)=O	1.9
CC(=O)NC(=O)[C@H]1C[C@@H]1/N=C\c1ccc(C#N)cc1S(C)(=O)=O	10.4
CC(=O)NC(=O)[C@H]1C[C@H]1/N=C\c1ccc(C#N)cc1S(C)(=O)=O	30.2

**C5H8FNO (±0.8 kJ/mol)**

isomer	relative enthalpy (kJ/mol)
C/N=C(/C=O)CCF	0.0
C/N=C(\C=O)CCF	19.9